# Bond dissociation enthalpies (calculated, gas phase, 298.15 K, ±0.02 eV)

## CC(CF)CN(C)C

{"bond": "C-F", "radicals_formed": "[CH2]C(C)CN(C)C + fluorine atom, [F]", "bond_dissociation_enthalpy_ev": 4.919}
{"bond": "C-H", "radicals_formed": "[CH2]C(CF)CN(C)C + hydrogen atom, [H]", "bond_dissociation_enthalpy_ev": 4.428}
{"bond": "C-H", "radicals_formed": "CC([CH]F)CN(C)C + hydrogen atom, [H]", "bond_dissociation_enthalpy_ev": 4.326}
{"bond": "C-H", "radicals_formed": "C[C](CF)CN(C)C + hydrogen atom, [H]", "bond_dissociation_enthalpy_ev": 4.215}
{"bond": "C-H", "radicals_formed": "[CH2]N(C)CC(C)CF + hydrogen atom, [H]", "bond_dissociation_enthalpy_ev": 4.026}
{"bond": "C-H", "radicals_formed": "CC([CH]N(C)C)CF + hydrogen atom, [H]", "bond_dissociation_enthalpy_ev": 3.988}
{"bond": "C-C", "radicals_formed": "C[CH]CN(C)C + [CH2]F", "bond_dissociation_enthalpy_ev": 3.932}
{"bond": "C-C", "radicals_formed": "methyl radical, [CH3] + CN(C)C[CH]CF", "bond_dissociation_enthalpy_ev": 3.889}
{"bond": "C-C", "radicals_formed": "C[CH]CF + [CH2]N(C)C", "bond_dissociation_enthalpy_ev": 3.496}
{"bond": "C-N", "radicals_formed": "[CH2]C(C)CF + C[N]C", "bond_dissociation_enthalpy_ev": 3.456}
{"bond": "C-N", "radicals_formed": "C[N]CC(C)CF + methyl radical, [CH3]", "bond_dissociation_enthalpy_ev": 3.359}

## CC(CF)CS

{"bond": "C-F", "radicals_formed": "[CH2]C(C)CS + fluorine atom, [F]", "bond_dissociation_enthalpy_ev": 4.930}
{"bond": "C-H", "radicals_formed": "[CH2]C(CF)CS + hydrogen atom, [H]", "bond_dissociation_enthalpy_ev": 4.427}
{"bond": "C-H", "radicals_formed": "CC([CH]F)CS + hydrogen atom, [H]", "bond_dissociation_enthalpy_ev": 4.340}
{"bond": "C-H", "radicals_formed": "C[C](CF)CS + hydrogen atom, [H]", "bond_dissociation_enthalpy_ev": 4.185}
{"bond": "C-H", "radicals_formed": "CC([CH]S)CF + hydrogen atom, [H]", "bond_dissociation_enthalpy_ev": 4.125}
{"bond": "C-C", "radicals_formed": "C[CH]CS + [CH2]F", "bond_dissociation_enthalpy_ev": 3.894}
{"bond": "C-C", "radicals_formed": "methyl radical, [CH3] + FC[CH]CS", "bond_dissociation_enthalpy_ev": 3.856}
{"bond": "S-H", "radicals_formed": "CC(CF)C[S] + hydrogen atom, [H]", "bond_dissociation_enthalpy_ev": 3.763}
{"bond": "C-C", "radicals_formed": "C[CH]CF + [CH2]S", "bond_dissociation_enthalpy_ev": 3.599}
{"bond": "C-S", "radicals_formed": "[CH2]C(C)CF + sulfanyl radical, [SH]", "bond_dissociation_enthalpy_ev": 3.262}

## CC(CS)CBr

{"bond": "C-H", "radicals_formed": "[CH2]C(CS)CBr + hydrogen atom, [H]", "bond_dissociation_enthalpy_ev": 4.426}
{"bond": "C-H", "radicals_formed": "CC([CH]Br)CS + hydrogen atom, [H]", "bond_dissociation_enthalpy_ev": 4.313}
{"bond": "C-H", "radicals_formed": "CC([CH]S)CBr + hydrogen atom, [H]", "bond_dissociation_enthalpy_ev": 4.095}
{"bond": "C-H", "radicals_formed": "C[C](CS)CBr + hydrogen atom, [H]", "bond_dissociation_enthalpy_ev": 4.023}
{"bond": "C-C", "radicals_formed": "C[CH]CS + [CH2]Br", "bond_dissociation_enthalpy_ev": 3.837}
{"bond": "S-H", "radicals_formed": "CC(C[S])CBr + hydrogen atom, [H]", "bond_dissociation_enthalpy_ev": 3.783}
{"bond": "C-C", "radicals_formed": "methyl radical, [CH3] + SC[CH]CBr", "bond_dissociation_enthalpy_ev": 3.724}
{"bond": "C-C", "radicals_formed": "C[CH]CBr + [CH2]S", "bond_dissociation_enthalpy_ev": 3.463}
{"bond": "C-S", "radicals_formed": "[CH2]C(C)CBr + sulfanyl radical, [SH]", "bond_dissociation_enthalpy_ev": 3.289}
{"bond": "C-Br", "radicals_formed": "[CH2]C(C)CS + bromine atom, [Br]", "bond_dissociation_enthalpy_ev": 3.151}

## CC(CS)CC(=O)O

{"bond": "O-H", "radicals_formed": "CC(CS)CC([O])=O + hydrogen atom, [H]", "bond_dissociation_enthalpy_ev": 4.758}
{"bond": "C-O", "radicals_formed": "CC(CS)C[C]=O + hydroxyl radical, [OH]", "bond_dissociation_enthalpy_ev": 4.751}
{"bond": "C-H", "radicals_formed": "[CH2]C(CS)CC(=O)O + hydrogen atom, [H]", "bond_dissociation_enthalpy_ev": 4.435}
{"bond": "C-H", "radicals_formed": "C[C](CS)CC(=O)O + hydrogen atom, [H]", "bond_dissociation_enthalpy_ev": 4.194}
{"bond": "C-H", "radicals_formed": "CC([CH]C(=O)O)CS + hydrogen atom, [H]", "bond_dissociation_enthalpy_ev": 4.117}
{"bond": "C-H", "radicals_formed": "CC([CH]S)CC(=O)O + hydrogen atom, [H]", "bond_dissociation_enthalpy_ev": 4.092}
{"bond": "C-C", "radicals_formed": "[CH2]C(C)CS + O=[C]O", "bond_dissociation_enthalpy_ev": 4.071}
{"bond": "C-C", "radicals_formed": "methyl radical, [CH3] + O=C(O)C[CH]CS", "bond_dissociation_enthalpy_ev": 3.840}
{"bond": "S-H", "radicals_formed": "CC(C[S])CC(=O)O + hydrogen atom, [H]", "bond_dissociation_enthalpy_ev": 3.753}
{"bond": "C-C", "radicals_formed": "C[CH]CS + [CH2]C(=O)O", "bond_dissociation_enthalpy_ev": 3.648}
{"bond": "C-C", "radicals_formed": "C[CH]CC(=O)O + [CH2]S", "bond_dissociation_enthalpy_ev": 3.589}
{"bond": "C-S", "radicals_formed": "[CH2]C(C)CC(=O)O + sulfanyl radical, [SH]", "bond_dissociation_enthalpy_ev": 3.279}

## CC(CS)CC(F)(F)F

{"bond": "C-F", "radicals_formed": "CC(CS)C[C](F)F + fluorine atom, [F]", "bond_dissociation_enthalpy_ev": 5.513}
{"bond": "C-H", "radicals_formed": "[CH2]C(CS)CC(F)(F)F + hydrogen atom, [H]", "bond_dissociation_enthalpy_ev": 4.434}
{"bond": "C-H", "radicals_formed": "CC([CH]C(F)(F)F)CS + hydrogen atom, [H]", "bond_dissociation_enthalpy_ev": 4.418}
{"bond": "C-C", "radicals_formed": "[CH2]C(C)CS + F[C](F)F", "bond_dissociation_enthalpy_ev": 4.395}
{"bond": "C-H", "radicals_formed": "C[C](CS)CC(F)(F)F + hydrogen atom, [H]", "bond_dissociation_enthalpy_ev": 4.179}
{"bond": "C-H", "radicals_formed": "CC([CH]S)CC(F)(F)F + hydrogen atom, [H]", "bond_dissociation_enthalpy_ev": 4.106}
{"bond": "C-C", "radicals_formed": "C[CH]CS + [CH2]C(F)(F)F", "bond_dissociation_enthalpy_ev": 3.901}
{"bond": "C-C", "radicals_formed": "methyl radical, [CH3] + FC(F)(F)C[CH]CS", "bond_dissociation_enthalpy_ev": 3.803}
{"bond": "S-H", "radicals_formed": "CC(C[S])CC(F)(F)F + hydrogen atom, [H]", "bond_dissociation_enthalpy_ev": 3.771}
{"bond": "C-C", "radicals_formed": "C[CH]CC(F)(F)F + [CH2]S", "bond_dissociation_enthalpy_ev": 3.552}
{"bond": "C-S", "radicals_formed": "[CH2]C(C)CC(F)(F)F + sulfanyl radical, [SH]", "bond_dissociation_enthalpy_ev": 3.278}

## CC(CS)CN(C)C

{"bond": "C-H", "radicals_formed": "[CH2]C(CS)CN(C)C + hydrogen atom, [H]", "bond_dissociation_enthalpy_ev": 4.435}
{"bond": "C-H", "radicals_formed": "CC([CH]S)CN(C)C + hydrogen atom, [H]", "bond_dissociation_enthalpy_ev": 4.132}
{"bond": "C-H", "radicals_formed": "C[C](CS)CN(C)C + hydrogen atom, [H]", "bond_dissociation_enthalpy_ev": 4.127}
{"bond": "C-H", "radicals_formed": "CC([CH]N(C)C)CS + hydrogen atom, [H]", "bond_dissociation_enthalpy_ev": 4.029}
{"bond": "C-H", "radicals_formed": "[CH2]N(C)CC(C)CS + hydrogen atom, [H]", "bond_dissociation_enthalpy_ev": 4.021}
{"bond": "C-C", "radicals_formed": "methyl radical, [CH3] + CN(C)C[CH]CS", "bond_dissociation_enthalpy_ev": 3.806}
{"bond": "S-H", "radicals_formed": "CC(C[S])CN(C)C + hydrogen atom, [H]", "bond_dissociation_enthalpy_ev": 3.661}
{"bond": "C-C", "radicals_formed": "C[CH]CN(C)C + [CH2]S", "bond_dissociation_enthalpy_ev": 3.605}
{"bond": "C-N", "radicals_formed": "[CH2]C(C)CS + C[N]C", "bond_dissociation_enthalpy_ev": 3.508}
{"bond": "C-C", "radicals_formed": "C[CH]CS + [CH2]N(C)C", "bond_dissociation_enthalpy_ev": 3.463}
{"bond": "C-N", "radicals_formed": "C[N]CC(C)CS + methyl radical, [CH3]", "bond_dissociation_enthalpy_ev": 3.396}
{"bond": "C-S", "radicals_formed": "[CH2]C(C)CN(C)C + sulfanyl radical, [SH]", "bond_dissociation_enthalpy_ev": 3.302}

## CC(CS)CS

{"bond": "C-H", "radicals_formed": "[CH2]C(CS)CS + hydrogen atom, [H]", "bond_dissociation_enthalpy_ev": 4.425}
{"bond": "C-H", "radicals_formed": "CC([CH]S)CS + hydrogen atom, [H]", "bond_dissociation_enthalpy_ev": 4.117}
{"bond": "C-H", "radicals_formed": "C[C](CS)CS + hydrogen atom, [H]", "bond_dissociation_enthalpy_ev": 4.098}
{"bond": "C-C", "radicals_formed": "methyl radical, [CH3] + SC[CH]CS", "bond_dissociation_enthalpy_ev": 3.779}
{"bond": "S-H", "radicals_formed": "CC(C[S])CS + hydrogen atom, [H]", "bond_dissociation_enthalpy_ev": 3.766}
{"bond": "C-C", "radicals_formed": "C[CH]CS + [CH2]S", "bond_dissociation_enthalpy_ev": 3.539}
{"bond": "C-S", "radicals_formed": "[CH2]C(C)CS + sulfanyl radical, [SH]", "bond_dissociation_enthalpy_ev": 3.286}

## CCCC(C)CBr

{"bond": "C-H", "radicals_formed": "[CH2]C(CBr)CCC + hydrogen atom, [H]", "bond_dissociation_enthalpy_ev": 4.437}
{"bond": "C-H", "radicals_formed": "[CH2]CCC(C)CBr + hydrogen atom, [H]", "bond_dissociation_enthalpy_ev": 4.390}
{"bond": "C-H", "radicals_formed": "CC[CH]C(C)CBr + hydrogen atom, [H]", "bond_dissociation_enthalpy_ev": 4.301}
{"bond": "C-H", "radicals_formed": "CCCC(C)[CH]Br + hydrogen atom, [H]", "bond_dissociation_enthalpy_ev": 4.285}
{"bond": "C-H", "radicals_formed": "C[CH]CC(C)CBr + hydrogen atom, [H]", "bond_dissociation_enthalpy_ev": 4.266}
{"bond": "C-H", "radicals_formed": "CCC[C](C)CBr + hydrogen atom, [H]", "bond_dissociation_enthalpy_ev": 4.017}
{"bond": "C-C", "radicals_formed": "methyl radical, [CH3] + [CH2]CC(C)CBr", "bond_dissociation_enthalpy_ev": 3.873}
{"bond": "C-C", "radicals_formed": "C[CH]CCC + [CH2]Br", "bond_dissociation_enthalpy_ev": 3.853}
{"bond": "C-C", "radicals_formed": "ethyl radical, [CH2]C + [CH2]C(C)CBr", "bond_dissociation_enthalpy_ev": 3.851}
{"bond": "C-C", "radicals_formed": "CCC[CH]CBr + methyl radical, [CH3]", "bond_dissociation_enthalpy_ev": 3.709}
{"bond": "C-C", "radicals_formed": "[CH2]CC + C[CH]CBr", "bond_dissociation_enthalpy_ev": 3.673}
{"bond": "C-Br", "radicals_formed": "[CH2]C(C)CCC + bromine atom, [Br]", "bond_dissociation_enthalpy_ev": 3.129}